## Effects of one substituent, computed (gas phase, 298.15 K, from a machine-learned potential, ±0.03 eV)

### Addition of hydrogen cyanide to the carbonyl group with C#N

- dimethylamino: CN(C)CC(=O)c1cccc(N)c1, CN(C)CC(O)(C#N)c1cccc(N)c1, -0.518
- methoxy: COCC(=O)c1cccc(N)c1, COCC(O)(C#N)c1cccc(N)c1, -0.514
- fluoro: Nc1cccc(C(=O)CF)c1, N#CC(O)(CF)c1cccc(N)c1, -0.501
- aminomethyl: NCCC(=O)c1cccc(N)c1, N#CC(O)(CCN)c1cccc(N)c1, -0.485
- methoxycarbonyl: COC(=O)CC(=O)c1cccc(N)c1, COC(=O)CC(O)(C#N)c1cccc(N)c1, -0.482
- phenyl: Nc1cccc(C(=O)Cc2ccccc2)c1, N#CC(O)(Cc1ccccc1)c1cccc(N)c1, -0.446
- bromo: Nc1cccc(C(=O)CBr)c1, N#CC(O)(CBr)c1cccc(N)c1, -0.440
- carboxy: Nc1cccc(C(=O)CC(=O)O)c1, N#CC(O)(CC(=O)O)c1cccc(N)c1, -0.434
- nitro: Nc1cccc(C(=O)C[N+](=O)[O-])c1, N#CC(O)(C[N+](=O)[O-])c1cccc(N)c1, -0.434
- carbamoyl: NC(=O)CC(=O)c1cccc(N)c1, N#CC(O)(CC(N)=O)c1cccc(N)c1, -0.428
- methylthio: CSCC(=O)c1cccc(N)c1, CSCC(O)(C#N)c1cccc(N)c1, -0.418
- cyclopropyl: Nc1cccc(C(=O)CC2CC2)c1, N#CC(O)(CC1CC1)c1cccc(N)c1, -0.417
- ethynyl: C#CCC(=O)c1cccc(N)c1, C#CCC(O)(C#N)c1cccc(N)c1, -0.417
- benzyl: Nc1cccc(C(=O)CCc2ccccc2)c1, N#CC(O)(CCc1ccccc1)c1cccc(N)c1, -0.391
- cyano: N#CCC(=O)c1cccc(N)c1, N#CCC(O)(C#N)c1cccc(N)c1, -0.384
- methyl: CCC(=O)c1cccc(N)c1, CCC(O)(C#N)c1cccc(N)c1, -0.374
- hydroxy: Nc1cccc(C(=O)CO)c1, N#CC(O)(CO)c1cccc(N)c1, -0.366
- H: CC(=O)c1cccc(N)c1, CC(O)(C#N)c1cccc(N)c1, -0.352
- isopropyl: CC(C)CC(=O)c1cccc(N)c1, CC(C)CC(O)(C#N)c1cccc(N)c1, -0.320
- tert-butyl: CC(C)(C)CC(=O)c1cccc(N)c1, CC(C)(C)CC(O)(C#N)c1cccc(N)c1, -0.288

### Bond dissociation enthalpy

substituent: molecule, product, bond dissociation enthalpy (eV)
- ethynyl: C#CC(Nc1ccc([N+](=O)[O-])cc1)C(=O)O, C#C[C](Nc1ccc([N+](=O)[O-])cc1)C(=O)O + [H], 3.137
- H: O=C(O)CNc1ccc([N+](=O)[O-])cc1, O=C(O)[CH]Nc1ccc([N+](=O)[O-])cc1 + [H], 3.475
- methoxycarbonyl: COC(=O)C(Nc1ccc([N+](=O)[O-])cc1)C(=O)O, COC(=O)[C](Nc1ccc([N+](=O)[O-])cc1)C(=O)O + [H], 3.510
- methoxymethyl: COCC(Nc1ccc([N+](=O)[O-])cc1)C(=O)O, COC[C](Nc1ccc([N+](=O)[O-])cc1)C(=O)O + [H], 3.523
- propargyl: C#CCC(Nc1ccc([N+](=O)[O-])cc1)C(=O)O, C#CC[C](Nc1ccc([N+](=O)[O-])cc1)C(=O)O + [H], 3.558
- acetamido: CC(=O)NC(Nc1ccc([N+](=O)[O-])cc1)C(=O)O, CC(=O)N[C](Nc1ccc([N+](=O)[O-])cc1)C(=O)O + [H], 3.728

### Hydrogenation of the C=O bond with [H][H]

substituent: molecule, product, reaction enthalpy (eV)
- fluoromethyl: CC(C)CC(=O)CF, CC(C)CC(O)CF, -0.734
- H: CC(C)CC=O, CC(C)CCO, -0.686
- carboxymethyl: CC(C)CC(=O)CC(=O)O, CC(C)CC(O)CC(=O)O, -0.664
- benzyl: CC(C)CC(=O)Cc1ccccc1, CC(C)CC(O)Cc1ccccc1, -0.627
- allyl: C=CCC(=O)CC(C)C, C=CCC(O)CC(C)C, -0.595
- hydroxymethyl: CC(C)CC(=O)CO, CC(C)CC(O)CO, -0.566
- 2-hydroxyethyl: CC(C)CC(=O)CCO, CC(C)CC(O)CCO, -0.552
- vinyl: C=CC(=O)CC(C)C, C=CC(O)CC(C)C, -0.518